Reaction thermochemistry, computed (gas phase, 298.15 K, ±0.4 kcal/mol)

{"reaction": "NN=CCCl + water (O) -> NN=CCO + hydrogen chloride (Cl)", "type": "exchange of chlorine for hydroxyl", "reaction_enthalpy_kcal_per_mol": 4.5}
{"reaction": "NN=CCCl + chlorine (ClCl) -> NN=CC(Cl)Cl + hydrogen chloride (Cl)", "type": "chlorination of a saturated carbon", "reaction_enthalpy_kcal_per_mol": -24.8}
{"reaction": "NN=CCCl + methane (C) -> C=NN + chloroethane (CCCl)", "type": "exchange of groups with methane", "reaction_enthalpy_kcal_per_mol": 5.2}
{"reaction": "NN=CCCl + methane (C) -> CC=NN + chloromethane (CCl)", "type": "exchange of groups with methane", "reaction_enthalpy_kcal_per_mol": 2.9}
{"reaction": "NN=CCCl + hydrogen ([H][H]) -> NNCCCl", "type": "hydrogenation of the C=N bond", "reaction_enthalpy_kcal_per_mol": -16.3}